Effects of one substituent (computed, isolated molecules, 298.15 K, ±2 kJ/mol)

Bond dissociation enthalpy:

substituent: molecule; product; bond dissociation enthalpy (kJ/mol)
silyl: Nc1ccc(CC(N)(O)[SiH3])cc1; Nc1ccc([CH]C(N)(O)[SiH3])cc1 + [H]; 370
H: Nc1ccc(CC(N)O)cc1; Nc1ccc([CH]C(N)O)cc1 + [H]; 375
dihydroxyboryl: Nc1ccc(CC(N)(O)B(O)O)cc1; Nc1ccc([CH]C(N)(O)B(O)O)cc1 + [H]; 375
4-methylphenyl: Cc1ccc(C(N)(O)Cc2ccc(N)cc2)cc1; Cc1ccc(C(N)(O)[CH]c2ccc(N)cc2)cc1 + [H]; 380
bromo: Nc1ccc(CC(N)(O)Br)cc1; Nc1ccc([CH]C(N)(O)Br)cc1 + [H]; 381

cyclobutyl: C=CC(OC(=O)CCC#N)C1CCC1; C=CC(O[C]=O)C1CCC1 + [CH2]CC#N; 392
ethyl: C=CC(CC)OC(=O)CCC#N; C=CC(CC)O[C]=O + [CH2]CC#N; 392
4-cyanophenyl: C=CC(OC(=O)CCC#N)c1ccc(C#N)cc1; C=CC(O[C]=O)c1ccc(C#N)cc1 + [CH2]CC#N; 394
H: C=CCOC(=O)CCC#N; C=CCO[C]=O + [CH2]CC#N; 395
methoxymethyl: C=CC(COC)OC(=O)CCC#N; C=CC(COC)O[C]=O + [CH2]CC#N; 395

Deprotonation enthalpy:

substituent: molecule; product; deprotonation enthalpy (kJ/mol)
nitro: CSCNC(=O)OC[N+](=O)[O-]; CSCNC(=O)O[CH-][N+](=O)[O-]; 1464
formyl: CSCNC(=O)OCC=O; CSCNC(=O)O[CH-]C=O; 1481
carboxy: CSCNC(=O)OCC(=O)O; CSCNC(=O)O[CH-]C(=O)O; 1511
methylsulfonyl: CSCNC(=O)OCS(C)(=O)=O; CSCNC(=O)O[CH-]S(C)(=O)=O; 1513
methoxycarbonyl: COC(=O)COC(=O)NCSC; COC(=O)[CH-]OC(=O)NCSC; 1525